Reaction enthalpies from bond strengths, calculated (isolated molecules, 298.15 K, bond dissociation enthalpies in kJ/mol, ±1.9 kJ/mol)

CC(CCl)CBr + OO → O + OCC(CCl)CBr: ΔH -254 kJ/mol
  broken: H-C in CC(CCl)CBr 427, O-O in OO 210
  formed: H-O in O 496, C-O in OCC(CCl)CBr 395

COCC=[N+]=[N-] + F → COCF + C=[N+]=[N-]: ΔH 25 kJ/mol
  broken: C-C in COCC=[N+]=[N-] 351, F-H in F 570
  formed: C-F in COCF 485, C-H in C=[N+]=[N-] 411